**Computed vibrations (gas phase, harmonic)**

O=C(O)N([SiH3])c1ccc(F)cc1, C7H8FNO2Si

Vibrational wavenumbers, cm⁻¹: 34, 69, 80, 119, 155, 195, 216, 334, 355, 389, 428, 447, 469, 536, 565, 584, 644, 662, 697, 708, 733, 797, 823, 836, 853, 952, 957, 967, 970, 973, 1000, 1034, 1053, 1111, 1173, 1220, 1263, 1309, 1316, 1321, 1440, 1467, 1553, 1646, 1660, 1763, 2273, 2288, 2294, 3194, 3204, 3219, 3221, 3801
Zero-point energy: 3.805 eV
Entropy at 298.15 K (vibrations below 60 cm^-1 counted as 60): 443.8 J/(mol K)
Rotational constants (GHz): 1.769, 0.460, 0.404

CC(=O)O/C=C\S(C)(=O)=O, C5H8O4S

Vibrational wavenumbers, cm⁻¹: 37, 46, 86, 93, 132, 207, 214, 247, 267, 343, 403, 426, 483, 542, 589, 602, 666, 727, 745, 819, 955, 971, 979, 983, 1006, 1072, 1094, 1172, 1236, 1243, 1348, 1371, 1384, 1413, 1460, 1466, 1478, 1485, 1685, 1840, 3062, 3068, 3143, 3167, 3182, 3190, 3215, 3237
Zero-point energy: 3.631 eV
Entropy at 298.15 K (vibrations below 60 cm^-1 counted as 60): 440.3 J/(mol K)
Rotational constants (GHz): 2.704, 0.615, 0.565

N#CC[C@](N)(O)CC(F)(F)F, C5H7F3N2O

Vibrational wavenumbers, cm⁻¹: 42, 74, 107, 142, 175, 278, 293, 312, 317, 360, 373, 382, 428, 444, 506, 544, 564, 600, 711, 821, 857, 888, 918, 927, 962, 1035, 1069, 1138, 1174, 1186, 1248, 1293, 1306, 1322, 1361, 1421, 1435, 1466, 1480, 1681, 2298, 3074, 3076, 3132, 3138, 3517, 3602, 3791
Zero-point energy: 3.550 eV
Entropy at 298.15 K (vibrations below 60 cm^-1 counted as 60): 430.9 J/(mol K)
Rotational constants (GHz): 1.723, 0.755, 0.646